Isomers, computed (isolated molecules, 298.15 K, machine-learned potential, ±0.009 eV)

C9H17NS:

| isomer | relative enthalpy (eV) |
| --- | --- |
| C=C[C@@H](S/C=C\CC)N(C)C | 0.000 |
| C=C[C@@H](S/C=C/CC)N(C)C | 0.018 |

C10H20O:

| isomer | relative enthalpy (eV) |
| --- | --- |
| CO[C@@H]1CC[C@H](C(C)(C)C)C1 | 0.000 |
| CO[C@@H]1CC[C@@H](C(C)(C)C)C1 | 0.015 |

C11H17FN4O2:

| isomer | relative enthalpy (eV) |
| --- | --- |
| COc1cnnc2c1C[C@@H](F)C[C@H](NNCO)C2 | 0.000 |
| COc1cnnc2c1C[C@@H](F)C[C@@H](NNCO)C2 | 0.136 |